**Computed geometry of NCc1cc([C@@H](N)Br)[nH]c1Cl, C6H9BrClN3 (gas phase, Å, at the energy minimum)**

Rotational constants (GHz): 1.095, 0.351, 0.281

20
NCc1cc([C@@H](N)Br)[nH]c1Cl C6H9BrClN3
H -0.564 -2.995 0.062
H -2.097 -3.494 0.461
C -1.623 -1.647 1.121
H -2.660 -1.395 1.310
H -0.608 0.505 2.571
N -1.517 -2.706 0.222
H 0.416 2.124 -2.248
C -0.258 -0.195 -0.512
H 2.783 0.591 -1.500
C 1.129 1.789 -1.494
C 0.410 1.061 -0.409
Cl 0.832 2.850 1.698
N 2.076 0.890 -2.160
N -0.492 0.537 1.573
H 1.591 2.685 -1.067
Br -1.083 -2.159 3.063
C 0.250 1.460 0.894
H 2.556 1.381 -2.902
C -0.789 -0.495 0.719
H -0.352 -0.789 -1.404